Bonds broken and formed (computed, gas phase, 298.15 K, bond dissociation enthalpies in kcal/mol, ±0.5 kcal/mol)

C#CCN(C)C(=O)CC1CC1 + Cl -> C#CCl + CN(C)C(=O)CC1CC1: ΔH 16.4 kcal/mol
  broken: C-C in C#CCN(C)C(=O)CC1CC1 116.1, Cl-H in Cl 103.0
  formed: C-Cl in C#CCl 109.6, C-H in CN(C)C(=O)CC1CC1 93.1